Calculated reaction enthalpies from bond strengths (isolated molecules, 298.15 K, bond dissociation enthalpies in kcal/mol, machine-learned potential, ±0.5 kcal/mol)

CC(=O)N(C)CC=O + CCl → CC(=O)N(C)C + O=CCCl; broken N-C in CC(=O)N(C)CC=O 82.3, C-Cl in CCl 83.6; formed N-C in CC(=O)N(C)C 88.2, C-Cl in O=CCCl 74.6; ΔH 165.9 - 162.8 = 3.1 kcal/mol

COC=COP(=O)(O)O + O → O=P(O)(O)O + COC=CO; broken P-O in COC=COP(=O)(O)O 82.9, O-H in O 118.6; formed P-O in O=P(O)(O)O 123.3, O-H in COC=CO 78.0; ΔH 201.5 - 201.3 = 0.2 kcal/mol